Computed conformers (isolated molecules, atoms numbered as in the SMILES, hydrogens last, machine-learned potential, ±0.1 kcal/mol)

NC(=O)[C@H]1CCO[C@@H](Br)CO1:

conformer: shape | relative energy (kcal/mol)
1: H12-N1-C2-O3 4°; N1-C2-C4-C5 -120° | 0.00
2: H12-N1-C2-O3 1°; N1-C2-C4-C5 -113° | 0.65
3: H12-N1-C2-O3 -177°; N1-C2-C4-C5 -125° | 1.52
4: H12-N1-C2-O3 7°; N1-C2-C4-C5 -142° | 2.01

NC(=O)[C@H]1CCO[C@H]2[C@H]1CC[C@@H]2C#Cc1ccncn1:

1: H21-N1-C2-O3 -2°; N1-C2-C4-C5 129°; C2 on C4 axial; C12 on C8 equatorial; C10 on C9 equatorial | 0.00
2: H21-N1-C2-O3 0°; N1-C2-C4-C5 129°; C2 on C4 axial; C12 on C8 equatorial; C10 on C9 equatorial | 0.00
3: H21-N1-C2-O3 2°; N1-C2-C4-C5 127°; C2 on C4 axial; C12 on C8 equatorial; C10 on C9 equatorial | 0.75
4: H21-N1-C2-O3 -8°; N1-C2-C4-C5 -16°; C2 on C4 axial; C12 on C8 equatorial; C10 on C9 equatorial | 3.03
5: H21-N1-C2-O3 -7°; N1-C2-C4-C5 -12°; C2 on C4 axial; C12 on C8 equatorial; C10 on C9 equatorial | 3.20

NC(=O)[C@H]1CCO[C@H]2[C@@H]1CC[C@@H]2C#Cc1ccncn1:

1: H21-N1-C2-O3 -179°; N1-C2-C4-C5 110° | 0.00
2: H21-N1-C2-O3 -179°; N1-C2-C4-C5 113° | 0.03
3: H21-N1-C2-O3 -175°; N1-C2-C4-C5 118° | 0.03
4: H21-N1-C2-O3 5°; N1-C2-C4-C5 113°; C2 on C4 equatorial; C12 on C8 axial; C10 on C9 equatorial | 0.23
5: H21-N1-C2-O3 -1°; N1-C2-C4-C5 -37°; C2 on C4 equatorial; C12 on C8 axial; C10 on C9 equatorial | 0.82

NC(=O)[C@H]1CCS[C@H](CO)C[C@@H]1C(=O)Nc1ncsn1:

1: H21-N1-C2-O3 -156°; N1-C2-C4-C5 97°; S7-C8-C9-O10 57°; C8-C9-O10-H31 -54°; C11-C12-C13-O14 -96° | 0.00
2: H21-N1-C2-O3 -156°; N1-C2-C4-C5 97°; S7-C8-C9-O10 172°; C8-C9-O10-H31 77°; C11-C12-C13-O14 -93° | 3.27
3: H21-N1-C2-O3 -8°; N1-C2-C4-C5 123°; S7-C8-C9-O10 -58°; C8-C9-O10-H31 65°; C11-C12-C13-O14 -39°; hydrogen bond N15-H···O3 2.29 Å | 3.58
4: H21-N1-C2-O3 -162°; N1-C2-C4-C5 134°; S7-C8-C9-O10 177°; C8-C9-O10-H31 -76°; C11-C12-C13-O14 -50° | 4.80
5: H21-N1-C2-O3 -12°; N1-C2-C4-C5 128°; S7-C8-C9-O10 176°; C8-C9-O10-H31 -80°; C11-C12-C13-O14 -77° | 6.13

NC(=O)[C@H]1CCS[C@@H](CO)C[C@@H]1C(=O)Nc1ncsn1:

1: H21-N1-C2-O3 -9°; N1-C2-C4-C5 142°; S7-C8-C9-O10 174°; C8-C9-O10-H31 164°; C11-C12-C13-O14 -108°; hydrogen bond N1-H···O14 2.11 Å; hydrogen bond N15-H···O10 1.97 Å | 0.00
2: H21-N1-C2-O3 -4°; N1-C2-C4-C5 99°; S7-C8-C9-O10 177°; C8-C9-O10-H31 -106°; C11-C12-C13-O14 -56°; hydrogen bond O10-H···N20 2.02 Å | 1.42
3: H21-N1-C2-O3 -157°; N1-C2-C4-C5 109°; S7-C8-C9-O10 -65°; C8-C9-O10-H31 53°; C11-C12-C13-O14 -72° | 3.13
4: H21-N1-C2-O3 -179°; N1-C2-C4-C5 150°; S7-C8-C9-O10 -60°; C8-C9-O10-H31 54°; C11-C12-C13-O14 -82° | 3.40
5: H21-N1-C2-O3 -9°; N1-C2-C4-C5 134°; S7-C8-C9-O10 -53°; C8-C9-O10-H31 61°; C11-C12-C13-O14 -84° | 4.67

NC(=O)[C@H]1CCS[C@H](Oc2cccnc2)CC1:

1: H18-N1-C2-O3 -1°; N1-C2-C4-C5 127°; S7-C8-O9-C10 71°; C8-O9-C10-C11 1° | 0.00
2: H18-N1-C2-O3 159°; N1-C2-C4-C5 -26°; S7-C8-O9-C10 72°; C8-O9-C10-C11 3° | 0.00
3: H18-N1-C2-O3 -173°; N1-C2-C4-C5 89°; S7-C8-O9-C10 78°; C8-O9-C10-C11 -4° | 0.79
4: H18-N1-C2-O3 10°; N1-C2-C4-C5 172°; S7-C8-O9-C10 71°; C8-O9-C10-C11 3° | 1.88
5: H18-N1-C2-O3 159°; N1-C2-C4-C5 -26°; S7-C8-O9-C10 151°; C8-O9-C10-C11 1° | 2.47